## Geometry and vibrations, calculated (gas phase, Å, at the energy minimum)

### NC[C@H](CO)OC(F)(F)F, C4H8F3NO2

Harmonic vibrations (cm^-1): 23, 65, 102, 118, 215, 240, 252, 296, 355, 367, 439, 475, 519, 634, 669, 679, 689, 856, 886, 910, 962, 1037, 1080, 1093, 1108, 1162, 1184, 1194, 1256, 1292, 1329, 1333, 1355, 1385, 1406, 1446, 1482, 1512, 1527, 1663, 3004, 3032, 3075, 3099, 3110, 3511, 3597, 3679
Zero-point energy: 86.8 kcal/mol
Entropy at 298.15 K (vibrations below 60 cm^-1 counted as 60): 419.8 J/(mol K)
Rotational constants (GHz): 2.280, 0.777, 0.671

18
NC[C@H](CO)OC(F)(F)F C4H8F3NO2
N -2.19 0.29 -0.41
C -1.04 0.60 0.45
C 0.20 -0.10 -0.06
C 0.08 -1.62 -0.11
O -0.77 -2.03 -1.14
O 1.26 0.21 0.88
C 2.25 0.97 0.40
F 3.12 1.19 1.37
F 2.89 0.39 -0.62
F 1.81 2.15 -0.05
H -3.05 0.53 0.06
H -2.16 0.83 -1.26
H -1.25 0.22 1.45
H -0.84 1.67 0.53
H 0.48 0.26 -1.05
H -0.26 -1.98 0.87
H 1.06 -2.04 -0.30
H -1.59 -1.53 -1.03

### O=C(O)[C@H](Oc1ccccn1)[C@]1(N(O)CO)CCSO1, C11H14N2O6S

Harmonic vibrations (cm^-1): 33, 38, 57, 62, 90, 95, 118, 122, 149, 186, 192, 208, 232, 251, 272, 314, 330, 338, 354, 382, 416, 419, 486, 528, 536, 556, 568, 584, 611, 636, 654, 678, 684, 714, 720, 749, 778, 792, 832, 848, 870, 882, 888, 942, 964, 981, 1000, 1008, 1009, 1012, 1039, 1060, 1067, 1108, 1119, 1132, 1143, 1160, 1176, 1208, 1220, 1272, 1286, 1302, 1314, 1320, 1329, 1341, 1365, 1373, 1396, 1408, 1418, 1422, 1473, 1481, 1494, 1508, 1510, 1627, 1651, 1850, 3080, 3080, 3087, 3088, 3138, 3154, 3158, 3187, 3198, 3220, 3225, 3674, 3699, 3851
Zero-point energy: 163.8 kcal/mol
Entropy at 298.15 K (vibrations below 60 cm^-1 counted as 60): 582.3 J/(mol K)
Rotational constants (GHz): 0.574, 0.228, 0.197

34
O=C(O)[C@H](Oc1ccccn1)[C@]1(N(O)CO)CCSO1 C11H14N2O6S
O 1.63 1.71 1.18
C 0.88 1.71 0.25
O 0.67 2.80 -0.50
C 0.07 0.47 -0.17
O 0.18 -0.53 0.82
C -0.47 -0.28 1.99
C -0.27 -1.21 3.01
C -0.93 -0.99 4.20
C -1.76 0.13 4.32
C -1.88 0.97 3.24
N -1.25 0.77 2.07
C 0.60 -0.13 -1.48
N -0.14 -1.33 -1.81
O 0.14 -1.68 -3.15
C -1.57 -1.36 -1.60
O -2.31 -0.36 -2.26
C 2.10 -0.43 -1.45
C 2.84 0.76 -2.05
S 1.74 1.28 -3.37
O 0.36 0.92 -2.47
H 0.17 2.54 -1.29
H -0.96 0.78 -0.31
H 0.39 -2.05 2.86
H -0.81 -1.67 5.03
H -2.29 0.34 5.24
H -2.51 1.85 3.28
H 0.01 -0.87 -3.66
H -1.75 -1.24 -0.53
H -1.89 -2.36 -1.90
H -2.43 -0.63 -3.17
H 2.27 -1.32 -2.06
H 2.41 -0.63 -0.43
H 3.79 0.48 -2.48
H 2.98 1.57 -1.33